Conformers (computed, isolated molecules, atoms numbered as in the SMILES, hydrogens last, from a machine-learned potential, ±0.4 kJ/mol):

**CC(=O)NC(O)(O)CCl**

conformer,shape,energy above the lowest (kJ/mol)
1,C1-C2-N4-C5 -168°; C2-N4-C5-O6 -168°; N4-C5-O6-H14 79°; N4-C5-O7-H15 43°; N4-C5-C8-Cl9 56°; hydrogen bond O7-H···O3 1.83 Å,0.00
2,C1-C2-N4-C5 -172°; C2-N4-C5-O6 -61°; N4-C5-O6-H14 55°; N4-C5-O7-H15 -61°; N4-C5-C8-Cl9 -53°; hydrogen bond O6-H···O3 2.01 Å,2.67
3,C1-C2-N4-C5 168°; C2-N4-C5-O6 43°; N4-C5-O6-H14 -41°; N4-C5-O7-H15 160°; N4-C5-C8-Cl9 57°; hydrogen bond O6-H···O3 1.79 Å,4.32
4,C1-C2-N4-C5 174°; C2-N4-C5-O6 27°; N4-C5-O6-H14 -28°; N4-C5-O7-H15 -86°; N4-C5-C8-Cl9 57°; hydrogen bond O6-H···O3 1.72 Å,6.80
5,C1-C2-N4-C5 166°; C2-N4-C5-O6 43°; N4-C5-O6-H14 -45°; N4-C5-O7-H15 180°; N4-C5-C8-Cl9 172°; hydrogen bond O6-H···O3 1.82 Å,10.59

17
CC(=O)NC(O)(O)CCl conformer 1, 0.00 kJ/mol
C -2.5578 0.2976 0.1295
C -1.1511 -0.0027 0.5643
O -0.9139 -0.7565 1.5037
N -0.1603 0.6110 -0.1304
C 1.2447 0.2269 0.0125
O 2.0263 1.1865 -0.5970
O 1.5827 0.1490 1.3540
C 1.5260 -1.1151 -0.6519
Cl 1.0642 -1.1275 -2.3690
H -3.1544 0.5197 1.0097
H -2.9668 -0.5966 -0.3376
H -2.6140 1.1242 -0.5739
H -0.3877 1.0757 -0.9926
H 2.0806 1.9231 0.0201
H 0.8401 -0.3093 1.7893
H 0.9529 -1.8871 -0.1477
H 2.5886 -1.3189 -0.5829

17
CC(=O)NC(O)(O)CCl conformer 2, 2.67 kJ/mol
C -2.3995 -1.0421 0.3462
C -1.1001 -0.7368 -0.3426
O -0.8864 -1.0651 -1.5081
N -0.1635 -0.0802 0.3783
C 1.0456 0.3979 -0.2840
O 1.7459 -0.6714 -0.8272
O 0.7396 1.3713 -1.2324
C 1.9903 1.0156 0.7301
Cl 1.2001 2.2676 1.7123
H -3.1824 -0.4461 -0.1190
H -2.3700 -0.8293 1.4117
H -2.6384 -2.0901 0.1871
H -0.4252 0.3714 1.2388
H 1.1182 -1.1383 -1.3975
H 0.1612 0.9567 -1.8829
H 2.3545 0.2444 1.3988
H 2.8102 1.4746 0.1903

17
CC(=O)NC(O)(O)CCl conformer 3, 4.32 kJ/mol
C -1.2709 -2.3599 -0.2868
C -1.1492 -0.8627 -0.2196
O -2.1057 -0.1311 -0.4436
N 0.0754 -0.3813 0.1232
C 0.4176 1.0166 -0.0149
O -0.6023 1.8457 0.4053
O 0.7244 1.2215 -1.3709
C 1.5991 1.3477 0.8909
Cl 3.0088 0.3229 0.5445
H -0.4065 -2.8730 0.1270
H -2.1684 -2.6605 0.2460
H -1.3884 -2.6428 -1.3312
H 0.8533 -1.0193 0.1399
H -1.4245 1.4372 0.0689
H 0.6331 2.1646 -1.5340
H 1.3180 1.1927 1.9265
H 1.8862 2.3817 0.7289

17
CC(=O)NC(O)(O)CCl conformer 4, 6.80 kJ/mol
C -2.3808 -0.4354 -0.9916
C -1.0474 0.2365 -0.8074
O -0.6065 1.0084 -1.6510
N -0.3953 -0.0473 0.3491
C 0.9562 0.3880 0.7055
O 1.2741 1.5572 0.0576
O 1.0060 0.5906 2.0822
C 1.9801 -0.7191 0.4612
Cl 1.9562 -1.2739 -1.2209
H -2.6284 -1.1248 -0.1885
H -2.3612 -0.9717 -1.9373
H -3.1471 0.3332 -1.0584
H -0.8052 -0.7156 0.9769
H 0.7666 1.5741 -0.7822
H 0.6954 1.4898 2.2281
H 2.9650 -0.3187 0.6748
H 1.7724 -1.5711 1.1018

**CC(=O)NCC(O)(O)C#N**

conformer,shape,energy above the lowest (kJ/mol)
1,C1-C2-N4-C5 175°; C2-N4-C5-C6 80°; N4-C5-C6-O7 176°; C5-C6-O7-H17 161°; C5-C6-O8-H18 -4°; hydrogen bond O8-H···O3 1.81 Å,0.00
2,C1-C2-N4-C5 -176°; C2-N4-C5-C6 -73°; N4-C5-C6-O7 -49°; C5-C6-O7-H17 171°; C5-C6-O8-H18 -25°; hydrogen bond O8-H···O3 1.76 Å,1.45
3,C1-C2-N4-C5 -170°; C2-N4-C5-C6 -129°; N4-C5-C6-O7 -64°; C5-C6-O7-H17 174°; C5-C6-O8-H18 -41°,16.64

18
CC(=O)NCC(O)(O)C#N conformer 1, 0.00 kJ/mol
C 0.4780 -1.8694 -2.0944
C 0.2803 -1.3111 -0.7145
O 0.9112 -1.7266 0.2522
N -0.6436 -0.3304 -0.5838
C -0.9955 0.2013 0.7108
C 0.0079 1.2258 1.2414
O -0.5400 1.6912 2.4393
O 1.2755 0.7040 1.4323
C 0.1163 2.3522 0.2621
N 0.1452 3.1905 -0.5334
H -0.0587 -1.3112 -2.8574
H 0.1352 -2.9021 -2.0987
H 1.5408 -1.8683 -2.3197
H -1.0819 0.0441 -1.4046
H -1.0311 -0.6069 1.4399
H -1.9732 0.6716 0.6547
H 0.1756 2.0971 2.9372
H 1.2581 -0.2517 1.2367

18
CC(=O)NCC(O)(O)C#N conformer 2, 1.45 kJ/mol
C -1.2816 1.7627 -1.9097
C -0.7219 1.2039 -0.6320
O -0.1592 1.9201 0.1912
N -0.8836 -0.1209 -0.4292
C -0.4683 -0.7782 0.7885
C 1.0556 -0.9232 0.9147
O 1.5019 -1.4654 -0.2992
O 1.6994 0.2566 1.2352
C 1.3356 -1.8835 2.0215
N 1.5079 -2.6549 2.8649
H -1.7349 1.0055 -2.5440
H -0.4814 2.2621 -2.4497
H -2.0280 2.5110 -1.6531
H -1.2053 -0.6878 -1.1911
H -0.8243 -0.2159 1.6503
H -0.9157 -1.7682 0.8035
H 2.4628 -1.4230 -0.2901
H 1.1410 0.9991 0.9282

18
CC(=O)NCC(O)(O)C#N conformer 3, 16.64 kJ/mol
C 0.6448 -2.8521 0.6000
C 1.0355 -1.4059 0.4339
O 2.0798 -0.9502 0.8503
N 0.1112 -0.6358 -0.2313
C 0.4169 0.7052 -0.6630
C -0.6849 1.6448 -0.1803
O -1.8566 1.2338 -0.8364
O -0.8309 1.6226 1.2017
C -0.3556 3.0442 -0.5490
N -0.0972 4.1173 -0.8896
H 0.9730 -3.4076 -0.2779
H 1.1522 -3.2534 1.4705
H -0.4311 -2.9781 0.7044
H -0.6731 -1.0953 -0.6599
H 1.3643 0.9905 -0.2133
H 0.4890 0.7748 -1.7478
H -2.5879 1.7466 -0.4794
H -0.7493 0.6985 1.4674

**CC(=O)NCC(O)(O)S**

conformer,shape,energy above the lowest (kJ/mol)
1,C1-C2-N4-C5 179°; C2-N4-C5-C6 -80°; N4-C5-C6-O7 56°; C5-C6-O7-H16 14°; C5-C6-O8-H17 -172°; hydrogen bond O7-H···O3 1.87 Å,0.00
2,C1-C2-N4-C5 -180°; C2-N4-C5-C6 74°; N4-C5-C6-O7 -72°; C5-C6-O7-H16 19°; C5-C6-O8-H17 -174°; hydrogen bond O7-H···O3 1.78 Å,0.16
3,C1-C2-N4-C5 -178°; C2-N4-C5-C6 -75°; N4-C5-C6-O7 -54°; C5-C6-O7-H16 173°; C5-C6-O8-H17 -16°; hydrogen bond O8-H···O3 1.77 Å,1.46
4,C1-C2-N4-C5 175°; C2-N4-C5-C6 82°; N4-C5-C6-O7 -59°; C5-C6-O7-H16 -11°; C5-C6-O8-H17 173°; hydrogen bond O7-H···O3 1.86 Å,2.00

18
CC(=O)NCC(O)(O)S conformer 1, 0.00 kJ/mol
C -0.3730 2.7907 0.5774
C -0.2676 1.5379 -0.2469
O -1.0080 1.3246 -1.2018
N 0.6821 0.6506 0.1301
C 0.8592 -0.5991 -0.5670
C -0.1489 -1.6714 -0.1652
O -1.4619 -1.2623 -0.3326
O 0.1676 -2.7731 -0.9556
S -0.0444 -2.0841 1.6270
H -1.2591 2.7134 1.2051
H 0.4973 2.9556 1.2078
H -0.5088 3.6352 -0.0917
H 1.1437 0.7815 1.0113
H 1.8631 -0.9741 -0.3878
H 0.7384 -0.4210 -1.6352
H -1.4736 -0.4569 -0.8792
H -0.5313 -3.4209 -0.8248
H 1.1254 -2.7267 1.5290

18
CC(=O)NCC(O)(O)S conformer 2, 0.16 kJ/mol
C -2.5632 -0.0924 1.3048
C -1.4354 0.4156 0.4505
O -1.1328 1.6059 0.4257
N -0.7705 -0.5042 -0.2793
C 0.3382 -0.1556 -1.1459
C 1.6271 0.1663 -0.3914
O 1.5811 1.3803 0.2716
O 1.8503 -0.9036 0.4791
S 3.0182 0.3724 -1.5711
H -3.4168 0.5670 1.1755
H -2.2541 -0.0387 2.3470
H -2.8489 -1.1139 1.0672
H -0.9396 -1.4749 -0.0915
H 0.5180 -0.9965 -1.8100
H 0.0694 0.7125 -1.7440
H 0.6472 1.6468 0.3709
H 2.6045 -0.6612 1.0248
H 3.1071 -0.9258 -1.8839

18
CC(=O)NCC(O)(O)S conformer 3, 1.46 kJ/mol
C 0.1316 -1.5736 2.4107
C 0.1073 -1.1768 0.9609
O 0.8614 -1.6938 0.1394
N -0.7767 -0.2210 0.6107
C -0.9333 0.2369 -0.7563
C 0.1936 1.1547 -1.2272
O 0.2660 2.1918 -0.2903
O 1.4004 0.5011 -1.3811
S -0.2581 1.9190 -2.8403
H 1.0538 -1.2029 2.8537
H -0.7163 -1.1875 2.9709
H 0.1461 -2.6583 2.4690
H -1.2615 0.2730 1.3367
H -0.9761 -0.6243 -1.4207
H -1.8712 0.7795 -0.8234
H 1.0426 2.7128 -0.5163
H 1.3552 -0.3549 -0.9120
H 0.2353 0.9246 -3.5844

18
CC(=O)NCC(O)(O)S conformer 4, 2.00 kJ/mol
C 0.9861 -0.8543 2.4929
C 0.8718 -0.6734 1.0049
O 1.1140 -1.5866 0.2221
N 0.4995 0.5519 0.5719
C 0.4519 0.8710 -0.8346
C -0.8253 0.4003 -1.5230
O -1.0157 -0.9652 -1.4181
O -0.6830 0.8197 -2.8454
S -2.3201 1.2435 -0.8428
H 0.3997 -1.7221 2.7828
H 2.0272 -1.0592 2.7329
H 0.6541 0.0165 3.0531
H 0.2213 1.2464 1.2396
H 1.2907 0.3849 -1.3328
H 0.5387 1.9457 -0.9625
H -0.2009 -1.3700 -1.0703
H -1.4199 0.4468 -3.3386
H -2.5901 0.3042 0.0680

**CC(=O)NCC(O)(O)c1ccc([N+](=O)[O-])cc1**

conformer,shape,energy above the lowest (kJ/mol)
1,C1-C2-N4-C5 -178°; C2-N4-C5-C6 -73°; N4-C5-C6-O7 -48°; C5-C6-O7-H24 167°; C5-C6-O8-H25 -26°; hydrogen bond O8-H···O3 1.77 Å,0.00
2,C1-C2-N4-C5 176°; C2-N4-C5-C6 83°; N4-C5-C6-O7 -176°; C5-C6-O7-H24 166°; C5-C6-O8-H25 -18°; hydrogen bond O8-H···O3 1.90 Å,1.30

**CC(=O)NCC(O)(O)c1ccccc1**

conformer,shape,energy above the lowest (kJ/mol)
1,C1-C2-N4-C5 179°; C2-N4-C5-C6 73°; N4-C5-C6-O7 -75°; C5-C6-O7-H21 27°; C5-C6-O8-H22 -174°; hydrogen bond O7-H···O3 1.80 Å,0.00
2,C1-C2-N4-C5 -179°; C2-N4-C5-C6 72°; N4-C5-C6-O7 -76°; C5-C6-O7-H21 29°; C5-C6-O8-H22 -175°; hydrogen bond O7-H···O3 1.80 Å,0.11
3,C1-C2-N4-C5 -179°; C2-N4-C5-C6 -83°; N4-C5-C6-O7 56°; C5-C6-O7-H21 22°; C5-C6-O8-H22 -173°; hydrogen bond O7-H···O3 1.96 Å,0.38
4,C1-C2-N4-C5 177°; C2-N4-C5-C6 84°; N4-C5-C6-O7 -175°; C5-C6-O7-H21 173°; C5-C6-O8-H22 -23°; hydrogen bond O8-H···O3 1.96 Å,0.42
5,C1-C2-N4-C5 -178°; C2-N4-C5-C6 -84°; N4-C5-C6-O7 176°; C5-C6-O7-H21 -174°; C5-C6-O8-H22 23°; hydrogen bond O8-H···O3 1.99 Å,0.50

**CC(=O)NCC(O)(O)c1ccco1**

conformer,shape,energy above the lowest (kJ/mol)
1,C1-C2-N4-C5 178°; C2-N4-C5-C6 -70°; N4-C5-C6-O7 78°; C5-C6-O7-H20 -30°; C5-C6-O8-H21 178°; hydrogen bond O7-H···O3 1.79 Å,0.00
2,C1-C2-N4-C5 176°; C2-N4-C5-C6 82°; N4-C5-C6-O7 -177°; C5-C6-O7-H20 175°; C5-C6-O8-H21 -17°; hydrogen bond O8-H···O3 1.90 Å,1.49
3,C1-C2-N4-C5 178°; C2-N4-C5-C6 82°; N4-C5-C6-O7 -176°; C5-C6-O7-H20 175°; C5-C6-O8-H21 -19°; hydrogen bond O8-H···O3 1.91 Å,1.54
4,C1-C2-N4-C5 -180°; C2-N4-C5-C6 -81°; N4-C5-C6-O7 58°; C5-C6-O7-H20 15°; C5-C6-O8-H21 -173°; hydrogen bond O7-H···O3 1.90 Å,1.67
5,C1-C2-N4-C5 -179°; C2-N4-C5-C6 -76°; N4-C5-C6-O7 -52°; C5-C6-O7-H20 162°; C5-C6-O8-H21 -17°; hydrogen bond O8-H···O3 1.81 Å,5.65